Bonds broken and formed (calculated, isolated molecules, 298.15 K, bond dissociation enthalpies in kJ/mol, machine-learned potential, ±2 kJ/mol)

COC1CCC(OC)CC1 + N (ammonia) -> COC1CCC(N)CC1 + CO (methanol); broken C-O in COC1CCC(OC)CC1 363.3, N-H in N (ammonia) 448.6; formed C-N in COC1CCC(N)CC1 363.3, O-H in CO (methanol) 438.1; ΔH 811.9 - 801.4 = 10.5 kJ/mol

COC1CCC(c2ccccc2)CC1 + F (hydrogen fluoride) -> FC1CCC(c2ccccc2)CC1 + CO (methanol); broken C-O in COC1CCC(c2ccccc2)CC1 362.5, F-H in F (hydrogen fluoride) 570.3; formed C-F in FC1CCC(c2ccccc2)CC1 483.3, O-H in CO (methanol) 438.1; ΔH 932.8 - 921.4 = 11.4 kJ/mol